Geometry and vibrations of NC(=O)N1CC[C@H](C(F)(F)F)C1, C6H9F3N2O, calculated (isolated molecules, Å, at the energy minimum):

21
NC(=O)N1CC[C@H](C(F)(F)F)C1 C6H9F3N2O
C -0.5044 0.5721 0.2997
H -1.5857 0.6826 0.3715
F 0.6775 1.9945 -2.9139
C 0.2794 1.9995 -1.6373
H -1.6876 -1.1740 3.4525
H -0.0328 1.3687 0.8826
H 1.4391 -0.6772 -2.1591
H -1.2981 0.2839 2.6945
H -0.8016 0.2165 -1.8071
H 0.1369 -2.1964 -0.7634
C 1.1852 -0.3287 -1.1618
N -0.0732 -0.7439 0.7495
O -0.4005 -2.6167 1.9768
C -0.0221 0.6089 -1.1532
H 2.0492 0.1837 -0.7392
N -1.4810 -0.6993 2.5906
H 1.5607 -1.9676 0.2475
F 1.2466 2.5898 -0.9236
C 0.7364 -1.4506 -0.2361
F -0.8018 2.7879 -1.5588
C -0.6223 -1.4336 1.7884

Harmonic vibrations (cm^-1): 37, 66, 110, 115, 145, 186, 232, 272, 306, 402, 416, 438, 492, 551, 564, 583, 601, 654, 703, 780, 802, 861, 903, 965, 985, 999, 1088, 1108, 1117, 1165, 1184, 1200, 1218, 1239, 1270, 1288, 1305, 1315, 1354, 1371, 1391, 1442, 1474, 1505, 1533, 1543, 1637, 1759, 3021, 3038, 3071, 3080, 3095, 3124, 3142, 3580, 3697
Zero-point energy: 102.2 kcal/mol
Entropy at 298.15 K (vibrations below 60 cm^-1 counted as 60): 439.9 J/(mol K)
Rotational constants (GHz): 2.125, 0.495, 0.438